**Conformers of C(=C\[C@H]1CCCOC1)/[C@H]1CCCOCC1, calculated (gas phase, atoms numbered as in the SMILES, hydrogens last, ±0.004 eV)**

conformer: shape, energy above the lowest (eV)
- 1: C1-C2-C3-C4 -124°; C2-C1-C9-C10 -133°; C2 on C3 equatorial, 0.000
- 2: C1-C2-C3-C4 119°; C2-C1-C9-C10 120°; C2 on C3 equatorial, 0.059
- 3: C1-C2-C3-C4 -4°; C2-C1-C9-C10 122°; C2 on C3 equatorial, 0.075
- 4: C1-C2-C3-C4 -122°; C2-C1-C9-C10 121°; C2 on C3 equatorial, 0.082
- 5: C1-C2-C3-C4 -3°; C2-C1-C9-C10 -2°; C2 on C3 equatorial, 0.093